Bond dissociation enthalpies (computed, gas phase, 298.15 K, from a machine-learned potential, ±2 kJ/mol)

N#CC1CC1c1ccc(F)cc1:

{"bond": "C-C", "radicals_formed": "[C]#N + Fc1ccc(C2[CH]C2)cc1", "bond_dissociation_enthalpy_kj_per_mol": 537.8}
{"bond": "C-F", "radicals_formed": "N#CC1CC1c1cc[c]cc1 + [F]", "bond_dissociation_enthalpy_kj_per_mol": 529.3}
{"bond": "C-H", "radicals_formed": "N#CC1CC1c1c[c]c(F)cc1 + [H]", "bond_dissociation_enthalpy_kj_per_mol": 482.4}
{"bond": "C-C", "radicals_formed": "N#CC1[CH]C1 + Fc1cc[c]cc1", "bond_dissociation_enthalpy_kj_per_mol": 473.4}
{"bond": "C-H", "radicals_formed": "N#CC1CC1c1[c]cc(F)cc1 + [H]", "bond_dissociation_enthalpy_kj_per_mol": 472.2}
{"bond": "C-H", "radicals_formed": "N#CC1[CH]C1c1ccc(F)cc1 + [H]", "bond_dissociation_enthalpy_kj_per_mol": 457.7}
{"bond": "C-H", "radicals_formed": "N#C[C]1CC1c1ccc(F)cc1 + [H]", "bond_dissociation_enthalpy_kj_per_mol": 429.3}
{"bond": "C-H", "radicals_formed": "N#CC1C[C]1c1ccc(F)cc1 + [H]", "bond_dissociation_enthalpy_kj_per_mol": 410.0}

N#CCC1CC1:

{"bond": "C-C", "radicals_formed": "[C]#N + [CH2]C1CC1", "bond_dissociation_enthalpy_kj_per_mol": 494.3}
{"bond": "C-H", "radicals_formed": "N#CCC1[CH]C1 + [H]", "bond_dissociation_enthalpy_kj_per_mol": 456.6}
{"bond": "C-H", "radicals_formed": "N#CC[C]1CC1 + [H]", "bond_dissociation_enthalpy_kj_per_mol": 449.4}
{"bond": "C-C", "radicals_formed": "[CH2]C#N + [CH]1CC1", "bond_dissociation_enthalpy_kj_per_mol": 385.8}
{"bond": "C-H", "radicals_formed": "N#C[CH]C1CC1 + [H]", "bond_dissociation_enthalpy_kj_per_mol": 374.4}

N#CCC1CC1C(=O)O:

{"bond": "C-C", "radicals_formed": "[C]#N + [CH2]C1CC1C(=O)O", "bond_dissociation_enthalpy_kj_per_mol": 491.1}
{"bond": "C-H", "radicals_formed": "N#CCC1[CH]C1C(=O)O + [H]", "bond_dissociation_enthalpy_kj_per_mol": 462.0}
{"bond": "O-H", "radicals_formed": "N#CCC1CC1C([O])=O + [H]", "bond_dissociation_enthalpy_kj_per_mol": 461.5}
{"bond": "C-O", "radicals_formed": "N#CCC1CC1[C]=O + [OH]", "bond_dissociation_enthalpy_kj_per_mol": 460.0}
{"bond": "C-H", "radicals_formed": "N#CCC1C[C]1C(=O)O + [H]", "bond_dissociation_enthalpy_kj_per_mol": 455.0}
{"bond": "C-H", "radicals_formed": "N#CC[C]1CC1C(=O)O + [H]", "bond_dissociation_enthalpy_kj_per_mol": 450.9}
{"bond": "C-C", "radicals_formed": "N#CCC1[CH]C1 + O=[C]O", "bond_dissociation_enthalpy_kj_per_mol": 435.0}
{"bond": "C-C", "radicals_formed": "[CH2]C#N + O=C(O)C1[CH]C1", "bond_dissociation_enthalpy_kj_per_mol": 386.9}
{"bond": "C-H", "radicals_formed": "N#C[CH]C1CC1C(=O)O + [H]", "bond_dissociation_enthalpy_kj_per_mol": 376.9}

N#Cc1ccc(C2CC2C2CO2)cc1:

{"bond": "C-C", "radicals_formed": "[C]#N + [c]1ccc(C2CC2C2CO2)cc1", "bond_dissociation_enthalpy_kj_per_mol": 562.2}
{"bond": "C-H", "radicals_formed": "N#Cc1[c]cc(C2CC2C2CO2)cc1 + [H]", "bond_dissociation_enthalpy_kj_per_mol": 478.5}
{"bond": "C-H", "radicals_formed": "N#Cc1c[c]c(C2CC2C2CO2)cc1 + [H]", "bond_dissociation_enthalpy_kj_per_mol": 475.5}
{"bond": "C-C", "radicals_formed": "N#Cc1cc[c]cc1 + [CH]1CC1C1CO1", "bond_dissociation_enthalpy_kj_per_mol": 474.0}
{"bond": "C-H", "radicals_formed": "N#Cc1ccc(C2[CH]C2C2CO2)cc1 + [H]", "bond_dissociation_enthalpy_kj_per_mol": 455.4}
{"bond": "C-C", "radicals_formed": "N#Cc1ccc(C2[CH]C2)cc1 + [CH]1CO1", "bond_dissociation_enthalpy_kj_per_mol": 437.2}
{"bond": "C-H", "radicals_formed": "N#Cc1ccc(C2C[C]2C2CO2)cc1 + [H]", "bond_dissociation_enthalpy_kj_per_mol": 435.2}
{"bond": "C-H", "radicals_formed": "N#Cc1ccc(C2CC2C2[CH]O2)cc1 + [H]", "bond_dissociation_enthalpy_kj_per_mol": 435.2}
{"bond": "C-H", "radicals_formed": "N#Cc1ccc(C2CC2[C]2CO2)cc1 + [H]", "bond_dissociation_enthalpy_kj_per_mol": 419.6}
{"bond": "C-H", "radicals_formed": "N#Cc1ccc([C]2CC2C2CO2)cc1 + [H]", "bond_dissociation_enthalpy_kj_per_mol": 401.0}

N#Cc1ccc(C2CC2CO)cc1:

{"bond": "C-C", "radicals_formed": "[C]#N + OCC1CC1c1cc[c]cc1", "bond_dissociation_enthalpy_kj_per_mol": 562.9}
{"bond": "C-H", "radicals_formed": "N#Cc1[c]cc(C2CC2CO)cc1 + [H]", "bond_dissociation_enthalpy_kj_per_mol": 478.4}
{"bond": "C-C", "radicals_formed": "N#Cc1cc[c]cc1 + OCC1[CH]C1", "bond_dissociation_enthalpy_kj_per_mol": 475.2}
{"bond": "C-H", "radicals_formed": "N#Cc1c[c]c(C2CC2CO)cc1 + [H]", "bond_dissociation_enthalpy_kj_per_mol": 472.2}
{"bond": "C-H", "radicals_formed": "N#Cc1ccc(C2[CH]C2CO)cc1 + [H]", "bond_dissociation_enthalpy_kj_per_mol": 454.4}
{"bond": "C-H", "radicals_formed": "N#Cc1ccc(C2C[C]2CO)cc1 + [H]", "bond_dissociation_enthalpy_kj_per_mol": 449.6}
{"bond": "O-H", "radicals_formed": "N#Cc1ccc(C2CC2C[O])cc1 + [H]", "bond_dissociation_enthalpy_kj_per_mol": 443.2}
{"bond": "C-H", "radicals_formed": "N#Cc1ccc([C]2CC2CO)cc1 + [H]", "bond_dissociation_enthalpy_kj_per_mol": 405.6}
{"bond": "C-C", "radicals_formed": "N#Cc1ccc(C2[CH]C2)cc1 + [CH2]O", "bond_dissociation_enthalpy_kj_per_mol": 400.0}
{"bond": "C-H", "radicals_formed": "N#Cc1ccc(C2CC2[CH]O)cc1 + [H]", "bond_dissociation_enthalpy_kj_per_mol": 387.7}
{"bond": "C-O", "radicals_formed": "[CH2]C1CC1c1ccc(C#N)cc1 + [OH]", "bond_dissociation_enthalpy_kj_per_mol": 381.3}

NC(=O)C1CC1:

{"bond": "N-H", "radicals_formed": "[NH]C(=O)C1CC1 + [H]", "bond_dissociation_enthalpy_kj_per_mol": 467.7}
{"bond": "C-H", "radicals_formed": "NC(=O)C1[CH]C1 + [H]", "bond_dissociation_enthalpy_kj_per_mol": 457.7}
{"bond": "C-H", "radicals_formed": "NC(=O)[C]1CC1 + [H]", "bond_dissociation_enthalpy_kj_per_mol": 451.4}
{"bond": "C-N", "radicals_formed": "[NH2] + O=[C]C1CC1", "bond_dissociation_enthalpy_kj_per_mol": 413.6}
{"bond": "C-C", "radicals_formed": "N[C]=O + [CH]1CC1", "bond_dissociation_enthalpy_kj_per_mol": 413.1}

NC(=O)C1CC1C(=O)O:

{"bond": "N-H", "radicals_formed": "[NH]C(=O)C1CC1C(=O)O + [H]", "bond_dissociation_enthalpy_kj_per_mol": 472.0}
{"bond": "C-H", "radicals_formed": "NC(=O)C1[CH]C1C(=O)O + [H]", "bond_dissociation_enthalpy_kj_per_mol": 468.2}
{"bond": "C-H", "radicals_formed": "NC(=O)[C]1CC1C(=O)O + [H]", "bond_dissociation_enthalpy_kj_per_mol": 462.6}
{"bond": "O-H", "radicals_formed": "NC(=O)C1CC1C([O])=O + [H]", "bond_dissociation_enthalpy_kj_per_mol": 460.7}
{"bond": "C-O", "radicals_formed": "NC(=O)C1CC1[C]=O + [OH]", "bond_dissociation_enthalpy_kj_per_mol": 459.6}
{"bond": "C-H", "radicals_formed": "NC(=O)C1C[C]1C(=O)O + [H]", "bond_dissociation_enthalpy_kj_per_mol": 457.2}
{"bond": "C-C", "radicals_formed": "NC(=O)C1[CH]C1 + O=[C]O", "bond_dissociation_enthalpy_kj_per_mol": 436.2}
{"bond": "C-N", "radicals_formed": "[NH2] + O=[C]C1CC1C(=O)O", "bond_dissociation_enthalpy_kj_per_mol": 419.3}
{"bond": "C-C", "radicals_formed": "N[C]=O + O=C(O)C1[CH]C1", "bond_dissociation_enthalpy_kj_per_mol": 414.3}

NC(=O)C1CC1C(F)(F)F:

{"bond": "C-F", "radicals_formed": "NC(=O)C1CC1[C](F)F + [F]", "bond_dissociation_enthalpy_kj_per_mol": 530.0}
{"bond": "N-H", "radicals_formed": "[NH]C(=O)C1CC1C(F)(F)F + [H]", "bond_dissociation_enthalpy_kj_per_mol": 472.4}
{"bond": "C-H", "radicals_formed": "NC(=O)C1C[C]1C(F)(F)F + [H]", "bond_dissociation_enthalpy_kj_per_mol": 470.4}
{"bond": "C-H", "radicals_formed": "NC(=O)C1[CH]C1C(F)(F)F + [H]", "bond_dissociation_enthalpy_kj_per_mol": 465.0}
{"bond": "C-C", "radicals_formed": "NC(=O)C1[CH]C1 + F[C](F)F", "bond_dissociation_enthalpy_kj_per_mol": 459.9}
{"bond": "C-H", "radicals_formed": "NC(=O)[C]1CC1C(F)(F)F + [H]", "bond_dissociation_enthalpy_kj_per_mol": 456.0}
{"bond": "C-N", "radicals_formed": "[NH2] + O=[C]C1CC1C(F)(F)F", "bond_dissociation_enthalpy_kj_per_mol": 421.3}
{"bond": "C-C", "radicals_formed": "N[C]=O + FC(F)(F)C1[CH]C1", "bond_dissociation_enthalpy_kj_per_mol": 414.3}